**Geometry, calculated (gas phase, Å, at the energy minimum)**

25
C11H11NOS
C -4.1281 0.8461 -1.6495
O -1.7550 0.7700 -1.9776
C 1.3101 -0.5225 0.6305
H 4.0193 -0.1104 -1.3753
H -4.1788 1.2774 -2.6471
H -0.6190 -1.0595 1.3963
H -4.7557 1.4230 -0.9714
S -2.4851 1.0882 0.5376
C -0.1926 -0.4857 0.5732
H 1.4035 -0.9153 2.7366
C 1.9766 -0.7323 1.8362
H 1.5507 -0.1340 -1.4648
C 4.1064 -0.4937 0.7359
H 3.8698 -0.8911 2.8320
C 2.0612 -0.2951 -0.5231
H -0.2687 1.5550 -0.1570
C -0.6876 0.9565 0.6500
C 3.4501 -0.2815 -0.4725
H -0.4185 1.4151 1.6005
H -0.5428 -0.9290 -0.3586
C -4.6127 -0.5312 -1.6899
H 5.1863 -0.4866 0.7757
C -2.6669 0.8804 -1.1983
N -4.9890 -1.6237 -1.7102
C 3.3666 -0.7202 1.8907
SMILES: N#CCC(=O)SCCc1ccccc1

27
C12H13NO
C -0.4949 -1.5665 0.4361
H 1.4826 -0.9576 0.9231
C -1.4402 -1.5670 -0.7389
C 0.0722 -0.1525 -2.1217
C -0.0182 -2.9898 0.6554
C 0.3436 0.8132 0.7628
C 1.1695 -0.5725 -1.1540
H 1.5100 -1.5796 -1.4027
H -1.0775 -1.3253 1.3355
C 1.0959 2.9463 1.5837
H -1.9272 -0.9551 -2.6735
H -2.3634 -2.1234 -0.6254
N -0.1344 3.4691 1.5972
C -0.9393 1.3534 0.7760
C 0.6688 -0.5857 0.2989
H 2.0285 0.0934 -1.2384
H -0.8251 -3.7447 0.6834
H -2.1154 3.0971 1.2088
H 0.4033 -0.2993 -3.1505
H -0.1378 0.9169 -2.0186
H 2.3989 1.2882 1.2025
O 1.1334 -3.3202 0.7881
C -1.1215 2.6678 1.1955
C -1.1877 -0.9274 -1.8825
C 1.3787 1.6495 1.1805
H 1.8923 3.5984 1.9188
H -1.7951 0.7733 0.4598
SMILES: O=C[C@@H]1C=CCC[C@H]1c1ccncc1